## Computed conformers (gas phase, atoms numbered as in the SMILES, hydrogens last, ±0.1 kcal/mol)

### O=C(Nc1cccc2c1CCN2)C1CCCC1

conformer	shape	relative energy (kcal/mol)
1	O1-C2-N3-C4 0°; C2-N3-C4-C5 -6°; O1-C2-C13-C14 -65°	0.00
2	O1-C2-N3-C4 -1°; C2-N3-C4-C5 -132°; O1-C2-C13-C14 -85°	0.05
3	O1-C2-N3-C4 4°; C2-N3-C4-C5 -15°; O1-C2-C13-C14 -99°	0.19
4	O1-C2-N3-C4 -2°; C2-N3-C4-C5 2°; O1-C2-C13-C14 110°	1.42
5	O1-C2-N3-C4 1°; C2-N3-C4-C5 3°; O1-C2-C13-C14 -116°	1.84

### CC#CCC(=O)C[C@H](O)c1ccncc1

conformer	shape	relative energy (kcal/mol)
1	C3-C4-C5-O6 -119°; C4-C5-C7-C8 -168°; C5-C7-C8-O9 -62°; C7-C8-O9-H24 61°; C7-C8-C10-C11 -71°; hydrogen bond O9-H···O6 2.05 Å	0.00
2	C3-C4-C5-O6 -111°; C4-C5-C7-C8 -142°; C5-C7-C8-O9 -169°; C7-C8-O9-H24 179°; C7-C8-C10-C11 -93°	0.59
3	C3-C4-C5-O6 -109°; C4-C5-C7-C8 -143°; C5-C7-C8-O9 -167°; C7-C8-O9-H24 179°; C7-C8-C10-C11 -91°	0.67
4	C3-C4-C5-O6 -134°; C4-C5-C7-C8 121°; C5-C7-C8-O9 65°; C7-C8-O9-H24 -39°; C7-C8-C10-C11 111°; hydrogen bond O9-H···O6 1.97 Å	0.82
5	C3-C4-C5-O6 -141°; C4-C5-C7-C8 147°; C5-C7-C8-O9 63°; C7-C8-O9-H24 -49°; C7-C8-C10-C11 -63°; hydrogen bond O9-H···O6 1.97 Å	0.93

### [N-]=[N+]=N/C=C/CN

conformer	shape	relative energy (kcal/mol)
1	N2-N3-C4-C5 180°; C4-C5-C6-N7 -9°; C5-C6-N7-H12 -72°	0.00
2	N2-N3-C4-C5 179°; C4-C5-C6-N7 -117°; C5-C6-N7-H12 53°	0.02
3	N2-N3-C4-C5 180°; C4-C5-C6-N7 -124°; C5-C6-N7-H12 -177°	0.04
4	N2-N3-C4-C5 180°; C4-C5-C6-N7 0°; C5-C6-N7-H12 -59°	0.46
5	N2-N3-C4-C5 180°; C4-C5-C6-N7 -115°; C5-C6-N7-H12 -174°	1.43